Computed electron affinities of radicals (gas phase, 298.15 K, ±2 kJ/mol):

{"radical": "C=CCC(N)[CH]C(N)=O", "anion": "C=CCC(N)[CH-]C(N)=O", "electron_affinity_kj_per_mol": 165}
{"radical": "C=CCC(N)CC([NH])=O", "anion": "C=CCC(N)CC([NH-])=O", "electron_affinity_kj_per_mol": 289}
{"radical": "CCCN(C)C(=O)[CH]SC", "anion": "CCCN(C)C(=O)[CH-]SC", "electron_affinity_kj_per_mol": 159}